Computed bond lengths and angles (isolated molecules, atoms numbered as in the SMILES, hydrogens last):

C#C[C@H]1NC(=O)[C@@H]1c1ccc(N)cc1:

| bond | length (Å) |
| --- | --- |
| C1#C2 | 1.205 |
| C2-C3 | 1.457 |
| C3-N4 | 1.466 |
| N4-C5 | 1.372 |
| C5=O6 | 1.199 |
| C5-C7 | 1.546 |
| C7-C8 | 1.494 |
| C8:C9 | 1.396 |
| C9:C10 | 1.385 |
| C10:C11 | 1.398 |
| C11-N12 | 1.395 |
| C11:C13 | 1.395 |
| C13:C14 | 1.389 |
| C7-C3 | 1.569 |
| C14:C8 | 1.392 |
| C1-H15 | 1.062 |
| C3-H16 | 1.090 |
| N4-H17 | 1.007 |
| C7-H18 | 1.088 |
| C9-H19 | 1.084 |
| C10-H20 | 1.082 |
| N12-H21 | 1.006 |
| N12-H22 | 1.006 |
| C13-H23 | 1.082 |
| C14-H24 | 1.082 |

| angle | value (degrees) |
| --- | --- |
| C1-C2-C3 | 179.8 |
| C2-C3-N4 | 115.3 |
| C2-C3-C7 | 116.2 |
| N4-C3-C7 | 87.4 |
| C3-N4-C5 | 95.7 |
| N4-C5-O6 | 132.6 |
| N4-C5-C7 | 91.8 |
| O6-C5-C7 | 135.6 |
| C5-C7-C8 | 117.5 |
| C5-C7-C3 | 85.0 |
| C8-C7-C3 | 117.7 |
| C7-C8-C9 | 120.9 |
| C7-C8-C14 | 121.1 |
| C9-C8-C14 | 118.1 |

C=C[C@](F)(B(O)O)[C@@](C)(CF)c1ncnc(/C=N/O)n1:

| bond | length (Å) |
| --- | --- |
| C1=C2 | 1.333 |
| C2-C3 | 1.504 |
| C3-F4 | 1.430 |
| C3-B5 | 1.610 |
| B5-O6 | 1.363 |
| B5-O7 | 1.358 |
| C3-C8 | 1.551 |
| C8-C9 | 1.525 |
| C8-C10 | 1.531 |
| C10-F11 | 1.389 |
| C8-C12 | 1.515 |
| C12:N13 | 1.335 |
| N13:C14 | 1.330 |
| C14:N15 | 1.327 |
| N15:C16 | 1.336 |
| C16-C17 | 1.468 |
| C17=N18 | 1.277 |
| N18-O19 | 1.385 |
| C16:N20 | 1.338 |
| N20:C12 | 1.329 |
| C1-H21 | 1.080 |
| C1-H22 | 1.080 |
| C2-H23 | 1.084 |
| O6-H24 | 0.960 |
| O7-H25 | 0.960 |
| C9-H26 | 1.088 |
| C9-H27 | 1.089 |
| C9-H28 | 1.085 |
| C10-H29 | 1.089 |
| C10-H30 | 1.086 |
| C14-H31 | 1.082 |
| C17-H32 | 1.084 |
| O19-H33 | 0.961 |

| angle | value (degrees) |
| --- | --- |
| C1-C2-C3 | 125.9 |
| C2-C3-F4 | 105.0 |
| C2-C3-B5 | 112.5 |
| C2-C3-C8 | 112.2 |
| F4-C3-B5 | 104.7 |
| F4-C3-C8 | 104.4 |
| B5-C3-C8 | 116.6 |
| C3-B5-O6 | 119.7 |
| C3-B5-O7 | 119.8 |
| O6-B5-O7 | 119.5 |
| C3-C8-C9 | 111.8 |
| C3-C8-C10 | 109.5 |
| C3-C8-C12 | 106.7 |
| C9-C8-C10 | 109.6 |

C=C[C@](F)(B(O)O)[C@@](C)(CF)c1ncnc(/C=N\O)n1:

| bond | length (Å) |
| --- | --- |
| C1=C2 | 1.331 |
| C2-C3 | 1.498 |
| C3-F4 | 1.418 |
| C3-B5 | 1.610 |
| B5-O6 | 1.353 |
| B5-O7 | 1.356 |
| C3-C8 | 1.558 |
| C8-C9 | 1.530 |
| C8-C10 | 1.526 |
| C10-F11 | 1.392 |
| C8-C12 | 1.514 |
| C12:N13 | 1.341 |
| N13:C14 | 1.326 |
| C14:N15 | 1.330 |
| N15:C16 | 1.342 |
| C16-C17 | 1.461 |
| C17=N18 | 1.290 |
| N18-O19 | 1.357 |
| C16:N20 | 1.336 |
| N20:C12 | 1.331 |
| C1-H21 | 1.080 |
| C1-H22 | 1.080 |
| C2-H23 | 1.082 |
| O6-H24 | 0.960 |
| O7-H25 | 0.960 |
| C9-H26 | 1.090 |
| C9-H27 | 1.085 |
| C9-H28 | 1.085 |
| C10-H29 | 1.089 |
| C10-H30 | 1.085 |
| C14-H31 | 1.082 |
| C17-H32 | 1.080 |
| O19-H33 | 0.982 |

| angle | value (degrees) |
| --- | --- |
| C1-C2-C3 | 124.3 |
| C2-C3-F4 | 108.1 |
| C2-C3-B5 | 107.9 |
| C2-C3-C8 | 113.9 |
| F4-C3-B5 | 106.0 |
| F4-C3-C8 | 105.6 |
| B5-C3-C8 | 114.9 |
| C3-B5-O6 | 120.1 |
| C3-B5-O7 | 118.8 |
| O6-B5-O7 | 120.8 |
| C3-C8-C9 | 111.6 |
| C3-C8-C10 | 108.5 |
| C3-C8-C12 | 108.0 |
| C9-C8-C10 | 109.7 |

C#C[C@H]1C[C@H]2CCC[C@@H](O)N[C@]2(S(C)(=O)=O)O1:

| bond | length (Å) |
| --- | --- |
| C1#C2 | 1.204 |
| C2-C3 | 1.458 |
| C3-C4 | 1.526 |
| C4-C5 | 1.525 |
| C5-C6 | 1.520 |
| C6-C7 | 1.540 |
| C7-C8 | 1.529 |
| C8-C9 | 1.531 |
| C9-O10 | 1.411 |
| C9-N11 | 1.456 |
| N11-C12 | 1.421 |
| C12-S13 | 1.874 |
| S13-C14 | 1.768 |
| S13=O15 | 1.447 |
| S13=O16 | 1.436 |
| C12-O17 | 1.408 |
| O17-C3 | 1.447 |
| C12-C5 | 1.531 |
| C1-H18 | 1.062 |
| C3-H19 | 1.092 |
| C4-H20 | 1.088 |
| C4-H21 | 1.087 |
| C5-H22 | 1.093 |
| C6-H23 | 1.092 |
| C6-H24 | 1.091 |
| C7-H25 | 1.088 |
| C7-H26 | 1.090 |
| C8-H27 | 1.092 |
| C8-H28 | 1.090 |
| C9-H29 | 1.090 |
| O10-H30 | 0.967 |
| N11-H31 | 1.010 |
| C14-H32 | 1.085 |
| C14-H33 | 1.088 |
| C14-H34 | 1.087 |

| angle | value (degrees) |
| --- | --- |
| C1-C2-C3 | 178.7 |
| C2-C3-C4 | 114.8 |
| C2-C3-O17 | 109.4 |
| C4-C3-O17 | 105.6 |
| C3-C4-C5 | 101.7 |
| C4-C5-C6 | 116.0 |
| C4-C5-C12 | 102.4 |
| C6-C5-C12 | 118.0 |
| C5-C6-C7 | 114.3 |
| C6-C7-C8 | 115.8 |
| C7-C8-C9 | 116.9 |
| C8-C9-O10 | 112.1 |
| C8-C9-N11 | 114.5 |
| O10-C9-N11 | 113.8 |

C#C[C@H]1C[C@H]2CCC[C@@H](O)N[C@@]2(S(C)(=O)=O)O1:

| bond | length (Å) |
| --- | --- |
| C1#C2 | 1.204 |
| C2-C3 | 1.459 |
| C3-C4 | 1.525 |
| C4-C5 | 1.527 |
| C5-C6 | 1.527 |
| C6-C7 | 1.526 |
| C7-C8 | 1.522 |
| C8-C9 | 1.516 |
| C9-O10 | 1.418 |
| C9-N11 | 1.451 |
| N11-C12 | 1.412 |
| C12-S13 | 1.845 |
| S13-C14 | 1.769 |
| S13=O15 | 1.434 |
| S13=O16 | 1.436 |
| C12-O17 | 1.435 |
| O17-C3 | 1.437 |
| C12-C5 | 1.541 |
| C1-H18 | 1.062 |
| C3-H19 | 1.095 |
| C4-H20 | 1.086 |
| C4-H21 | 1.088 |
| C5-H22 | 1.093 |
| C6-H23 | 1.092 |
| C6-H24 | 1.092 |
| C7-H25 | 1.090 |
| C7-H26 | 1.091 |
| C8-H27 | 1.091 |
| C8-H28 | 1.091 |
| C9-H29 | 1.093 |
| O10-H30 | 0.962 |
| N11-H31 | 1.011 |
| C14-H32 | 1.088 |
| C14-H33 | 1.085 |
| C14-H34 | 1.087 |

| angle | value (degrees) |
| --- | --- |
| C1-C2-C3 | 179.1 |
| C2-C3-C4 | 114.4 |
| C2-C3-O17 | 108.8 |
| C4-C3-O17 | 105.1 |
| C3-C4-C5 | 102.2 |
| C4-C5-C6 | 116.7 |
| C4-C5-C12 | 103.4 |
| C6-C5-C12 | 116.3 |
| C5-C6-C7 | 116.7 |
| C6-C7-C8 | 115.0 |
| C7-C8-C9 | 115.3 |
| C8-C9-O10 | 107.4 |
| C8-C9-N11 | 112.8 |
| O10-C9-N11 | 114.0 |

CC[C@H]1CCC=C[C@H]1CC#N:

| bond | length (Å) |
| --- | --- |
| C1-C2 | 1.523 |
| C2-C3 | 1.531 |
| C3-C4 | 1.530 |
| C4-C5 | 1.525 |
| C5-C6 | 1.499 |
| C6=C7 | 1.334 |
| C7-C8 | 1.507 |
| C8-C9 | 1.536 |
| C9-C10 | 1.462 |
| C10#N11 | 1.156 |
| C8-C3 | 1.537 |
| C1-H12 | 1.091 |
| C1-H13 | 1.089 |
| C1-H14 | 1.089 |
| C2-H15 | 1.092 |
| C2-H16 | 1.093 |
| C3-H17 | 1.094 |
| C4-H18 | 1.093 |
| C4-H19 | 1.089 |
| C5-H20 | 1.095 |
| C5-H21 | 1.091 |
| C6-H22 | 1.083 |
| C7-H23 | 1.085 |
| C8-H24 | 1.096 |
| C9-H25 | 1.090 |
| C9-H26 | 1.090 |

| angle | value (degrees) |
| --- | --- |
| C1-C2-C3 | 113.4 |
| C2-C3-C4 | 112.7 |
| C2-C3-C8 | 112.8 |
| C4-C3-C8 | 107.4 |
| C3-C4-C5 | 111.5 |
| C4-C5-C6 | 111.3 |
| C5-C6-C7 | 122.9 |
| C6-C7-C8 | 123.5 |
| C7-C8-C9 | 109.2 |
| C7-C8-C3 | 111.5 |
| C9-C8-C3 | 113.8 |
| C8-C9-C10 | 112.0 |
| C9-C10-N11 | 178.3 |